Electron affinities of radicals, calculated (isolated molecules, 298.15 K, machine-learned potential, ±2 kJ/mol)

radical: anion, electron affinity (kJ/mol)
[NH]C(=O)CC(=O)CC=O: [NH-]C(=O)CC(=O)CC=O, 339.9
NC(=O)[CH]C(=O)CC=O: NC(=O)[CH-]C(=O)CC=O, 311.1
NC(=O)CC(=O)[CH]C=O: NC(=O)CC(=O)[CH-]C=O, 333.2
[CH2]C(=O)CC(F)Cl: [CH2-]C(=O)CC(F)Cl, 223.9